Tautomers (computed, isolated molecules, 298.15 K, ±0.5 kcal/mol):

| tautomer A | tautomer B | ΔH (A to B) (kcal/mol) | ΔG (A to B) (kcal/mol) |
| --- | --- | --- | --- |
| CC#CC=C(O)CN(C)C | CC#CCC(=O)CN(C)C | -2.0 | -2.6 |
| CC#CCC(O)=CN(C)C | CC#CCC(=O)CN(C)C | -5.2 | -5.3 |
| C=C(O)CBr | CC(=O)CBr | -10.1 | -11.1 |
| CC(O)=CBr | CC(=O)CBr | -6.6 | -7.6 |
| C=C(O)C=C(O)CC(=C)O | CC(=O)CC(=O)CC(C)=O | -26.5 | -27.8 |
| C=C(O)CC(=O)C=C(C)O | CC(=O)CC(=O)CC(C)=O | -7.0 | -8.5 |
| CC(O)=CC(=O)C=C(C)O | CC(=O)CC(=O)CC(C)=O | 6.6 | 4.6 |